## Bonds broken and formed, computed (gas phase, 298.15 K, bond dissociation enthalpies in kJ/mol, from a machine-learned potential, ±2 kJ/mol)

Cc1c[nH]c(N(C)C)n1 + C → CC + CNc1nc(C)c[nH]1; broken C-N in Cc1c[nH]c(N(C)C)n1 267.9, C-H in C 438.0; formed C-C in CC 376.5, N-H in CNc1nc(C)c[nH]1 338.9; ΔH 705.9 - 715.4 = -9.5 kJ/mol